# Conformers of C=CC/C=N\OC(=O)COC, computed (gas phase, atoms numbered as in the SMILES, hydrogens last, from a machine-learned potential, ±0.1 kcal/mol)

conformer	shape	relative energy (kcal/mol)
1	C1-C2-C3-C4 -118°; C2-C3-C4-N5 -82°; C4-N5-O6-C7 -177°; N5-O6-C7-O8 -180°; O6-C7-C9-O10 177°	0.00
2	C1-C2-C3-C4 12°; C2-C3-C4-N5 -99°; C4-N5-O6-C7 178°; N5-O6-C7-O8 179°; O6-C7-C9-O10 -177°	0.48
3	C1-C2-C3-C4 112°; C2-C3-C4-N5 -93°; C4-N5-O6-C7 180°; N5-O6-C7-O8 179°; O6-C7-C9-O10 178°	0.58
4	C1-C2-C3-C4 -118°; C2-C3-C4-N5 -83°; C4-N5-O6-C7 -174°; N5-O6-C7-O8 2°; O6-C7-C9-O10 -179°	0.99
5	C1-C2-C3-C4 11°; C2-C3-C4-N5 -88°; C4-N5-O6-C7 175°; N5-O6-C7-O8 -2°; O6-C7-C9-O10 180°	1.04